Reaction enthalpies from bond strengths (computed, isolated molecules, 298.15 K, bond dissociation enthalpies in kcal/mol, ±0.5 kcal/mol):

C#CCNC(=S)NC + N (ammonia) -> CNC(N)=S + C#CCN (aminomethylacetylene): ΔH 3.9 kcal/mol
  broken: C-N in C#CCNC(=S)NC 90.1, N-H in N (ammonia) 107.2
  formed: C-N in CNC(N)=S 92.0, N-H in C#CCN (aminomethylacetylene) 101.4

C#CCNC(=S)NCF + ClCl (chlorine) -> FCNC(=S)NCl + C#CCCl (chloromethylacetylene): ΔH 5.3 kcal/mol
  broken: N-C in C#CCNC(=S)NCF 67.9, Cl-Cl in ClCl (chlorine) 57.8
  formed: N-Cl in FCNC(=S)NCl 50.8, C-Cl in C#CCCl (chloromethylacetylene) 69.6

C#CCNC(=S)NCl + CCl (chloromethane) -> CNC(=S)NCl + C#CCCl (chloromethylacetylene): ΔH 1.3 kcal/mol
  broken: N-C in C#CCNC(=S)NCl 71.1, C-Cl in CCl (chloromethane) 83.6
  formed: N-C in CNC(=S)NCl 83.8, C-Cl in C#CCCl (chloromethylacetylene) 69.6

C#CNC(=S)Nc1ccccc1 + [H][H] (hydrogen) -> C#C (acetylene) + NC(=S)Nc1ccccc1: ΔH -15.2 kcal/mol
  broken: C-N in C#CNC(=S)Nc1ccccc1 111.0, H-H in [H][H] (hydrogen) 104.1
  formed: C-H in C#C (acetylene) 133.2, N-H in NC(=S)Nc1ccccc1 97.1

C=C(C)NC(=S)NCC(C)=O + C (methane) -> C=C(C)C (isobutene) + CC(=O)CNC(N)=S: ΔH 0.5 kcal/mol
  broken: C-N in C=C(C)NC(=S)NCC(C)=O 92.5, C-H in C (methane) 104.7
  formed: C-C in C=C(C)C (isobutene) 99.2, N-H in CC(=O)CNC(N)=S 97.5

C=C(C)NC(=S)NP(C)C + ClCl (chlorine) -> C=C(C)NC(=S)NP(C)CCl + Cl (hydrogen chloride): ΔH -27.8 kcal/mol
  broken: C-H in C=C(C)NC(=S)NP(C)C 99.0, Cl-Cl in ClCl (chlorine) 57.8
  formed: C-Cl in C=C(C)NC(=S)NP(C)CCl 81.6, H-Cl in Cl (hydrogen chloride) 103.0

C=CNC(=S)NC1CCC1 + CCl (chloromethane) -> C=CNC(=S)NC + ClC1CCC1 (chlorocyclobutane): ΔH 0.5 kcal/mol
  broken: N-C in C=CNC(=S)NC1CCC1 82.6, C-Cl in CCl (chloromethane) 83.6
  formed: N-C in C=CNC(=S)NC 78.5, C-Cl in ClC1CCC1 (chlorocyclobutane) 87.2

C=CNC(=S)NCF + Cl (hydrogen chloride) -> FCNC(=S)NCl + C=C (ethylene): ΔH 36.4 kcal/mol
  broken: N-C in C=CNC(=S)NCF 94.7, Cl-H in Cl (hydrogen chloride) 103.0
  formed: N-Cl in FCNC(=S)NCl 50.8, C-H in C=C (ethylene) 110.5